Calculated positions (Å) and forces (meV/Å, ±9), distorted molecules. Atoms in the order of the SMILES, hydrogens last

## C[C@@H]1[C@@H]2[C@H](CF)[C@H]12

Energy above the relaxed shape: 3442 meV

Positions:
C1 0.554 -1.706 0.375
C2 0.204 -1.044 -0.819
C3 0.637 0.397 -1.239
C4 -0.323 1.321 -0.188
C5 -0.204 1.265 1.363
F6 -1.177 2.135 1.913
C7 -0.923 0.189 -1.003
H8 1.333 -2.521 0.198
H9 0.832 -1.241 1.177
H10 -0.376 -2.497 0.682
H11 0.146 -1.577 -1.651
H12 1.089 0.835 -1.988
H13 -0.468 2.183 -0.463
H14 -0.337 0.319 1.809
H15 0.814 1.616 1.775
H16 -1.553 0.119 -1.696

Forces:
C1 -2396 -8254 -1390
C2 -1436 7735 -206
C3 -5352 -1694 6728
C4 2640 -11429 2448
C5 1489 1726 -278
F6 476 -512 -440
C7 8545 -697 5941
H8 -544 1236 -77
H9 1352 3100 4367
H10 2115 2273 -521
H11 -276 -2708 -3291
H12 2117 1724 -3853
H13 -1511 8872 -3193
H14 -590 -1106 124
H15 -1441 -150 -982
H16 -5186 -115 -5376

Bond to hydrogen, length, relaxed length, force on H away from its neighbour:
C1–H8 1.141 1.091 -1242
C1–H9 0.968 1.084 5496
C1–H10 1.259 1.089 -3118
C2–H11 0.990 1.088 4241
C3–H12 0.978 1.076 4700
C4–H13 0.916 1.087 9543
C5–H14 1.054 1.084 1119
C5–H15 1.153 1.090 -1669
C7–H16 0.939 1.075 7454

## FC(F)(F)O[C@@H]1C[C@H]2CCC[C@@H]1C2

Energy above the relaxed shape: 148 meV

Positions:
F1 2.457 2.195 2.899
C2 1.487 2.135 2.001
F3 1.923 2.722 0.876
F4 0.470 2.891 2.441
O5 1.142 0.861 1.831
C6 0.164 0.612 0.785
C7 -0.676 -0.601 1.223
C8 -0.456 -1.667 0.134
C9 -1.435 -1.495 -1.031
C10 -1.446 -0.052 -1.537
C11 -0.029 0.498 -1.718
C12 0.861 0.182 -0.512
C13 0.961 -1.334 -0.340
H14 -0.431 1.515 0.658
H15 -0.285 -0.949 2.178
H16 -1.726 -0.346 1.363
H17 -0.537 -2.674 0.543
H18 -2.441 -1.786 -0.723
H19 -1.139 -2.169 -1.839
H20 -1.998 0.018 -2.473
H21 -1.985 0.572 -0.820
H22 -0.065 1.576 -1.886
H23 0.429 0.052 -2.605
H24 1.749 0.634 -0.606
H25 1.694 -1.586 0.429
H26 1.236 -1.847 -1.262

Forces:
F1 -13 -1 -10
C2 24 22 18
F3 -1 -22 0
F4 -10 2 -1
O5 19 -8 -27
C6 -64 -50 -18
C7 -15 -14 -17
C8 2 -5 18
C9 -5 10 20
C10 50 -7 -21
C11 -76 -29 9
C12 -3142 -1595 336
C13 -38 -42 15
H14 -9 15 13
H15 -5 -3 18
H16 13 -1 1
H17 -2 15 -6
H18 3 0 -4
H19 -1 -5 0
H20 -20 0 -13
H21 -3 7 5
H22 -1 10 7
H23 1 2 4
H24 3305 1687 -343
H25 -6 7 -12
H26 -8 8 9

Bond to hydrogen, length, relaxed length, force on H away from its neighbour:
C6–H14 1.089 1.089 16
C7–H15 1.089 1.089 15
C7–H16 1.090 1.090 -13
C8–H17 1.090 1.090 -16
C9–H18 1.092 1.092 -4
C9–H19 1.093 1.093 3
C10–H20 1.089 1.089 21
C10–H21 1.093 1.093 9
C11–H22 1.092 1.092 9
C11–H23 1.093 1.093 -4
C12–H24 1.001 1.087 3726
C13–H25 1.092 1.092 -14
C13–H26 1.090 1.090 -13

## COC[C@@H](C)N

Energy above the relaxed shape: 144 meV

Positions:
C1 0.740 -1.882 1.753
O2 0.035 -0.750 1.347
C3 0.471 -0.299 0.062
C4 -0.356 0.900 -0.355
C5 0.138 1.458 -1.679
N6 -1.725 0.455 -0.481
H7 0.348 -2.183 2.761
H8 1.817 -1.703 1.857
H9 0.534 -2.702 1.092
H10 1.520 -0.027 0.115
H11 0.361 -1.093 -0.651
H12 -0.253 1.661 0.422
H13 0.053 0.693 -2.467
H14 1.161 1.762 -1.607
H15 -0.503 2.297 -1.971
H16 -2.390 1.246 -0.665
H17 -2.025 0.026 0.428

Forces:
C1 -378 -269 1645
O2 -23 686 -444
C3 -174 428 811
C4 195 -116 80
C5 -946 -502 -251
N6 -1849 140 822
H7 350 384 -853
H8 -96 -3 -211
H9 187 -574 -529
H10 361 112 36
H11 -157 -533 -557
H12 192 121 93
H13 11 220 285
H14 583 377 6
H15 318 -63 7
H16 1050 -1000 282
H17 375 593 -1225

Bond to hydrogen, length, relaxed length, force on H away from its neighbour:
C1–H7 1.123 1.087 -991
C1–H8 1.097 1.094 -115
C1–H9 1.073 1.094 729
C3–H10 1.085 1.098 379
C3–H11 1.073 1.097 781
C4–H12 1.092 1.096 169
C5–H13 1.102 1.089 -358
C5–H14 1.070 1.089 665
C5–H15 1.095 1.089 -236
N6–H16 1.050 1.011 -1468
N6–H17 1.049 1.012 -1411